Enthalpies of isomers (computed, isolated molecules, 298.15 K, ±0.012 eV):

C13H17N:

| isomer | ΔH relative to the lowest isomer listed (eV) |
| --- | --- |
| c1cc([C@@H]2C[C@@H]3CCC[C@H]2C3)ccn1 | 0.037 |
| c1cc([C@@H]2C[C@H]3CCC[C@@H]2C3)ccn1 | 0.000 |

C15H26N2O3:

| isomer | ΔH relative to the lowest isomer listed (eV) |
| --- | --- |
| COC(=O)[C@@H]1CN[C@@H](NC[C@@]23CCC[C@@H]2C[C@@H](O)C3)C1 | 0.000 |
| COC(=O)[C@@H]1CN[C@@H](NC[C@]23CCC[C@H]2C[C@H](O)C3)C1 | 0.065 |
| COC(=O)[C@@H]1CN[C@@H](NC[C@@]23CCC[C@H]2C[C@H](O)C3)C1 | 0.735 |
| COC(=O)[C@@H]1CN[C@@H](NC[C@@]23CCC[C@@H]2C[C@H](O)C3)C1 | 0.307 |

C6H7NO:

| isomer | ΔH relative to the lowest isomer listed (eV) |
| --- | --- |
| CC#C/C=C\C=N\O | 0.000 |
| CC#C/C=C/C=N/O | 0.008 |
| CC#C/C=C/C=N\O | 0.040 |
| CC#C/C=C\C=N/O | 0.035 |

C16H13BrN2O2S:

| isomer | ΔH relative to the lowest isomer listed (eV) |
| --- | --- |
| O=Cc1cccnc1C#C[C@@H]1CC[C@@H](Oc2cnsc2)[C@@H]1Br | 0.008 |
| O=Cc1cccnc1C#C[C@@H]1CC[C@@H](Oc2cnsc2)[C@H]1Br | 0.041 |
| O=Cc1cccnc1C#C[C@@H]1CC[C@H](Oc2cnsc2)[C@@H]1Br | 0.092 |
| O=Cc1cccnc1C#C[C@@H]1CC[C@H](Oc2cnsc2)[C@H]1Br | 0.000 |

C12H19N3O:

| isomer | ΔH relative to the lowest isomer listed (eV) |
| --- | --- |
| N[C@@H]1CCCCC[C@H]1[C@H](O)c1ncccn1 | 0.013 |
| N[C@@H]1CCCCC[C@@H]1[C@H](O)c1ncccn1 | 0.016 |
| N[C@@H]1CCCCC[C@@H]1[C@@H](O)c1ncccn1 | 0.000 |
| N[C@@H]1CCCCC[C@H]1[C@@H](O)c1ncccn1 | 0.028 |

C14H27N2PS2:

| isomer | ΔH relative to the lowest isomer listed (eV) |
| --- | --- |
| C[P@@](CS[C@@H]1CC[C@H]2CCSC[C@@H]2C1)C1NCCN1 | 0.000 |
| C[P@@](CS[C@@H]1CC[C@H]2CCSC[C@H]2C1)C1NCCN1 | 0.159 |
| C[P@@](CS[C@@H]1CC[C@@H]2CCSC[C@H]2C1)C1NCCN1 | 0.211 |
| C[P@@](CS[C@@H]1CC[C@@H]2CCSC[C@@H]2C1)C1NCCN1 | 0.152 |

C9H13NO:

| isomer | ΔH relative to the lowest isomer listed (eV) |
| --- | --- |
| CC(=O)[C@@H]1CCCC[C@@H]1C#N | 0.033 |
| CC(=O)[C@@H]1CCCC[C@H]1C#N | 0.000 |

C16H26N4O2:

| isomer | ΔH relative to the lowest isomer listed (eV) |
| --- | --- |
| C[C@@H]1CC[C@@H](NN)[C@@H]([C@@H](O)C(=O)Nc2ccccc2)[C@@H](N)C1 | 0.027 |
| C[C@@H]1CC[C@@H](NN)[C@H]([C@H](O)C(=O)Nc2ccccc2)[C@@H](N)C1 | 0.000 |
| C[C@@H]1CC[C@@H](NN)[C@@H]([C@H](O)C(=O)Nc2ccccc2)[C@@H](N)C1 | 0.014 |
| C[C@@H]1CC[C@@H](NN)[C@@H]([C@H](O)C(=O)Nc2ccccc2)[C@H](N)C1 | 0.164 |